**Computed conformers (gas phase, atoms numbered as in the SMILES, hydrogens last, from a machine-learned potential, ±0.4 kJ/mol)**

CCO[C@@H]1C[C@H]2CCN[C@@H](OC)[C@@H]21

conformer: shape | energy above the lowest (kJ/mol)
- 1: C1-C2-O3-C4 -172°; C2-O3-C4-C5 179°; N9-C10-O11-C12 -71°; C5 on C6 equatorial; O11 on C10 equatorial; C4 on C13 equatorial | 0.0
- 2: C1-C2-O3-C4 -179°; C2-O3-C4-C5 -82°; N9-C10-O11-C12 -72°; C5 on C6 equatorial; O11 on C10 equatorial; C4 on C13 equatorial | 4.2
- 3: C1-C2-O3-C4 -171°; C2-O3-C4-C5 -178°; N9-C10-O11-C12 -65° | 7.3
- 4: C1-C2-O3-C4 179°; C2-O3-C4-C5 -83°; N9-C10-O11-C12 -67° | 9.3

CCO[C@@H]1C[C@@H]2CCN[C@@H]2C1

- 1: C1-C2-O3-C4 -177°; C2-O3-C4-C5 -72° | 0.0
- 2: C1-C2-O3-C4 -70°; C2-O3-C4-C5 -143° | 3.3
- 3: C1-C2-O3-C4 172°; C2-O3-C4-C5 -175° | 4.6
- 4: C1-C2-O3-C4 78°; C2-O3-C4-C5 -172° | 5.5
- 5: C1-C2-O3-C4 -69°; C2-O3-C4-C5 -146° | 7.0

CCO[C@@H]1C[C@H]2CCN[C@@H]2C1

- 1: C1-C2-O3-C4 177°; C2-O3-C4-C5 -174° | 0.0
- 2: C1-C2-O3-C4 -180°; C2-O3-C4-C5 -80° | 1.2
- 3: C1-C2-O3-C4 -82°; C2-O3-C4-C5 -80° | 5.8
- 4: C1-C2-O3-C4 68°; C2-O3-C4-C5 -97° | 7.9
- 5: C1-C2-O3-C4 -167°; C2-O3-C4-C5 62° | 9.6

CCO[C@@H]1C[C@H]2CCN[C@H]2C1

- 1: C1-C2-O3-C4 176°; C2-O3-C4-C5 -170° | 0.0
- 2: C1-C2-O3-C4 81°; C2-O3-C4-C5 -166° | 5.4
- 3: C1-C2-O3-C4 -175°; C2-O3-C4-C5 -70° | 6.4
- 4: C1-C2-O3-C4 175°; C2-O3-C4-C5 -173° | 6.9

CCO[C@@H]1C[C@@H]2COC[C@H]2N(/C=N/c2ncnc(NO)n2)C1

- 1: C1-C2-O3-C4 -175°; C2-O3-C4-C5 -77°; C10-N11-C12-N13 -179°; C12-N13-C14-N15 -8°; N17-C18-N19-O20 165°; hydrogen bond O20-H···N21 1.94 Å | 0.0
- 2: C1-C2-O3-C4 -174°; C2-O3-C4-C5 -72°; C10-N11-C12-N13 3°; C12-N13-C14-N15 -19°; N17-C18-N19-O20 166°; hydrogen bond O20-H···N21 1.94 Å | 1.7
- 3: C1-C2-O3-C4 -175°; C2-O3-C4-C5 -77°; C10-N11-C12-N13 -178°; C12-N13-C14-N15 -10°; N17-C18-N19-O20 -18°; hydrogen bond O20-H···N17 1.96 Å | 2.9
- 4: C1-C2-O3-C4 170°; C2-O3-C4-C5 -174°; C10-N11-C12-N13 11°; C12-N13-C14-N15 14°; N17-C18-N19-O20 17°; hydrogen bond O20-H···N17 1.96 Å | 6.2
- 5: C1-C2-O3-C4 -172°; C2-O3-C4-C5 -72°; C10-N11-C12-N13 4°; C12-N13-C14-N15 153°; N17-C18-N19-O20 165°; hydrogen bond O20-H···N21 1.95 Å | 7.2

CCO[C@@H]1C[C@@H]2COC[C@H]2N(/C=N\c2ncnc(NO)n2)C1

- 1: C1-C2-O3-C4 174°; C2-O3-C4-C5 -160°; C10-N11-C12-N13 174°; C12-N13-C14-N15 132°; N17-C18-N19-O20 167°; hydrogen bond O20-H···N21 1.94 Å | 0.0
- 2: C1-C2-O3-C4 81°; C2-O3-C4-C5 -150°; C10-N11-C12-N13 175°; C12-N13-C14-N15 134°; N17-C18-N19-O20 168°; hydrogen bond O20-H···N21 1.94 Å | 2.2
- 3: C1-C2-O3-C4 177°; C2-O3-C4-C5 -159°; C10-N11-C12-N13 174°; C12-N13-C14-N15 -47°; N17-C18-N19-O20 166°; hydrogen bond O20-H···N21 1.95 Å | 2.4
- 4: C1-C2-O3-C4 170°; C2-O3-C4-C5 -174°; C10-N11-C12-N13 -178°; C12-N13-C14-N15 133°; N17-C18-N19-O20 166°; hydrogen bond O20-H···N21 1.94 Å | 8.8
- 5: C1-C2-O3-C4 171°; C2-O3-C4-C5 -174°; C10-N11-C12-N13 -179°; C12-N13-C14-N15 137°; N17-C18-N19-O20 17°; hydrogen bond O20-H···N17 1.95 Å | 9.9